**Calculated electron affinities of radicals (isolated molecules, 298.15 K, machine-learned potential, ±0.5 kcal/mol)**

radical	anion	electron affinity (kcal/mol)
CCc1c[nH]c([NH])n1	CCc1c[nH]c([NH-])n1	33.8
CCC1=C[N]C(N(C)C)=N1	CCc1c[n-]c(N(C)C)n1	40.6
CCC1=C[N]C(N)=N1	CCc1c[n-]c(N)n1	42.5
CCc1c[nH]c([O])n1	CCc1c[nH]c([O-])n1	45.7
CCC1=C[N]C(O)=N1	CCc1c[n-]c(O)n1	51.0
CCC1=C[N]C(SC)=N1	CCc1c[n-]c(SC)n1	53.6
CCC1=NC(C(C)C)=C[N]1	CCc1nc(C(C)C)c[n-]1	55.5
CCC1=NC(C(C)(C)C)=C[N]1	CCc1nc(C(C)(C)C)c[n-]1	56.4
CCC1=C[N]C=N1	CCc1c[n-]cn1	57.6
[CH2]C(=O)Oc1nc(CC)c[nH]1	[CH2-]C(=O)Oc1nc(CC)c[nH]1	58.3
[CH2]S(=O)(=O)c1nc(CC)c[nH]1	[CH2-]S(=O)(=O)c1nc(CC)c[nH]1	58.6
CCC1=C[N]C(OC(C)=O)=N1	CCc1c[n-]c(OC(C)=O)n1	66.2
CCC1=NC(C(=O)OC)=C[N]1	CCc1nc(C(=O)OC)c[n-]1	70.9
CCC1=NC(C(F)(F)F)=C[N]1	CCc1nc(C(F)(F)F)c[n-]1	74.7
CCC1=C[N]C(S(C)(=O)=O)=N1	CCc1c[n-]c(S(C)(=O)=O)n1	78.0
CCC1=C[N]C([N+](=O)[O-])=N1	CCc1c[n-]c([N+](=O)[O-])n1	82.6